Computed weakest bonds of unstable molecules (isolated molecules, 298.15 K, machine-learned potential, ±0.5 kcal/mol)

molecule                     weakest bond  bond dissociation enthalpy (kcal/mol)
COC(=O)C1COC(C(=O)OO)C1      O-O           46.1
NCC1CC(=O)N([N+](=O)[O-])C1  N-N           46.7
CC(=O)OOCC1CCC1              O-O           35.9
C=CCCO[N+](=O)[O-]           N-O           41.4
CCCC(C)OOC                   O-O           39.5
O=[N+]([O-])OC=CC1CC1        N-O           11.1
Cc1cccc(N[N+](=O)[O-])c1     N-N           34.8